## Geometry, computed (isolated molecules, Å, at the energy minimum)

27
C10H11NO5
H -0.64 1.42 0.77
H -0.38 2.19 -1.69
H 3.04 -1.23 4.56
C 1.47 -1.04 1.73
C 2.36 -0.71 3.90
O -2.06 1.00 -3.90
O -2.74 1.59 -0.82
C -0.37 1.29 -2.31
C -2.40 0.48 -1.13
H -4.04 -0.28 -0.70
C 1.38 -1.85 0.60
C -0.06 0.51 0.71
O 2.27 -1.50 2.73
H 2.77 0.28 3.67
O -3.19 -0.59 -1.04
N -1.10 1.67 -3.57
C -0.15 -0.29 -0.42
C 0.74 0.14 1.79
H 0.52 -2.12 -1.33
H 0.78 0.78 2.66
O -0.65 2.63 -4.18
C -1.01 0.12 -1.60
C 0.58 -1.48 -0.46
H 1.39 -0.60 4.38
H 0.65 1.08 -2.61
H 1.95 -2.77 0.58
H -1.10 -0.73 -2.29

Structure: COc1ccc([C@H](C[N+](=O)[O-])C(=O)O)cc1